## Calculated conformers (isolated molecules, atoms numbered as in the SMILES, hydrogens last, ±0.4 kJ/mol)

### O=C(OC[N+](=O)[O-])[C@H](O)S

| conformer | shape | relative energy (kJ/mol) |
| --- | --- | --- |
| 1 | O1-C2-O3-C4 5°; C2-O3-C4-N5 77°; O3-C4-N5-O6 -6°; O1-C2-C8-O9 25°; C2-C8-O9-H14 -37° | 0.0 |
| 2 | O1-C2-O3-C4 -1°; C2-O3-C4-N5 -80°; O3-C4-N5-O6 3°; O1-C2-C8-O9 28°; C2-C8-O9-H14 -30°; hydrogen bond O9-H···O1 2.22 Å | 0.8 |
| 3 | O1-C2-O3-C4 -3°; C2-O3-C4-N5 -79°; O3-C4-N5-O6 -177°; O1-C2-C8-O9 16°; C2-C8-O9-H14 -33° | 4.1 |
| 4 | O1-C2-O3-C4 -6°; C2-O3-C4-N5 -83°; O3-C4-N5-O6 4°; O1-C2-C8-O9 -141°; C2-C8-O9-H14 -68° | 4.2 |

### O=C(OCc1ccccc1)[C@H](O)C1CC1

| conformer | shape | relative energy (kJ/mol) |
| --- | --- | --- |
| 1 | O1-C2-O3-C4 -2°; C2-O3-C4-C5 -86°; O3-C4-C5-C6 95°; O1-C2-C11-O12 4°; C2-C11-O12-H24 -2°; hydrogen bond O12-H···O1 2.03 Å | 0.0 |
| 2 | O1-C2-O3-C4 2°; C2-O3-C4-C5 176°; O3-C4-C5-C6 -87°; O1-C2-C11-O12 6°; C2-C11-O12-H24 -4°; hydrogen bond O12-H···O1 2.04 Å | 1.9 |
| 3 | O1-C2-O3-C4 1°; C2-O3-C4-C5 175°; O3-C4-C5-C6 -107°; O1-C2-C11-O12 5°; C2-C11-O12-H24 -3°; hydrogen bond O12-H···O1 2.03 Å | 2.3 |
| 4 | O1-C2-O3-C4 -1°; C2-O3-C4-C5 -88°; O3-C4-C5-C6 93°; O1-C2-C11-O12 9°; C2-C11-O12-H24 -7°; hydrogen bond O12-H···O1 2.04 Å | 4.1 |
| 5 | O1-C2-O3-C4 1°; C2-O3-C4-C5 179°; O3-C4-C5-C6 59°; O1-C2-C11-O12 11°; C2-C11-O12-H24 -10°; hydrogen bond O12-H···O1 2.06 Å | 6.4 |